**Bond dissociation enthalpies (calculated, isolated molecules, 298.15 K, ±2 kJ/mol)**

CCc1ccc(SC)cn1

| bond | radicals formed | bond dissociation enthalpy (kJ/mol) |
| --- | --- | --- |
| C-S | CCc1ccc([S])cn1 + methyl radical, [CH3] | 278.2 |
| C-C | methyl radical, [CH3] + [CH2]c1ccc(SC)cn1 | 325.3 |
| C-S | CCc1cc[c]cn1 + C[S] | 362.0 |
| C-H | C[CH]c1ccc(SC)cn1 + hydrogen atom, [H] | 362.6 |
| C-H | [CH2]Sc1ccc(CC)nc1 + hydrogen atom, [H] | 392.9 |
| C-C | ethyl radical, [CH2]C + CSc1cc[c]nc1 | 415.3 |
| C-H | [CH2]Cc1ccc(SC)cn1 + hydrogen atom, [H] | 427.4 |
| C-H | CCc1ccc(SC)[c]n1 + hydrogen atom, [H] | 442.6 |
| C-H | CCc1c[c]c(SC)cn1 + hydrogen atom, [H] | 466.3 |
| C-H | CCc1[c]cc(SC)cn1 + hydrogen atom, [H] | 470.9 |

CCc1ccc(SC)nc1

| bond | radicals formed | bond dissociation enthalpy (kJ/mol) |
| --- | --- | --- |
| C-S | CCc1ccc([S])nc1 + methyl radical, [CH3] | 305.3 |
| C-C | methyl radical, [CH3] + [CH2]c1ccc(SC)nc1 | 321.9 |
| C-S | CCc1cc[c]nc1 + C[S] | 353.2 |
| C-H | C[CH]c1ccc(SC)nc1 + hydrogen atom, [H] | 363.9 |
| C-H | [CH2]Sc1ccc(CC)cn1 + hydrogen atom, [H] | 395.4 |
| C-H | [CH2]Cc1ccc(SC)nc1 + hydrogen atom, [H] | 425.1 |
| C-C | ethyl radical, [CH2]C + CSc1cc[c]cn1 | 433.6 |
| C-H | CCc1[c]nc(SC)cc1 + hydrogen atom, [H] | 449.3 |
| C-H | CCc1[c]cc(SC)nc1 + hydrogen atom, [H] | 467.7 |
| C-H | CCc1c[c]c(SC)nc1 + hydrogen atom, [H] | 473.8 |

CCc1ccc([N+](=O)[O-])nc1

| bond | radicals formed | bond dissociation enthalpy (kJ/mol) |
| --- | --- | --- |
| C-N | CCc1cc[c]nc1 + O=[N+][O-] | 280.7 |
| C-C | methyl radical, [CH3] + [CH2]c1ccc([N+](=O)[O-])nc1 | 325.5 |
| C-H | C[CH]c1ccc([N+](=O)[O-])nc1 + hydrogen atom, [H] | 363.5 |
| C-H | [CH2]Cc1ccc([N+](=O)[O-])nc1 + hydrogen atom, [H] | 426.2 |
| C-C | ethyl radical, [CH2]C + O=[N+]([O-])c1cc[c]cn1 | 438.0 |
| C-H | CCc1[c]nc([N+](=O)[O-])cc1 + hydrogen atom, [H] | 453.4 |
| C-H | CCc1[c]cc([N+](=O)[O-])nc1 + hydrogen atom, [H] | 472.1 |
| C-H | CCc1c[c]c([N+](=O)[O-])nc1 + hydrogen atom, [H] | 481.0 |

CN(C)c1ccc(-c2ccccc2)nc1

| bond | radicals formed | bond dissociation enthalpy (kJ/mol) |
| --- | --- | --- |
| C-N | methyl radical, [CH3] + C[N]c1ccc(-c2ccccc2)nc1 | 286.7 |
| C-H | [CH2]N(C)c1ccc(-c2ccccc2)nc1 + hydrogen atom, [H] | 376.4 |
| C-N | C[N]C + [c]1ccc(-c2ccccc2)nc1 | 398.7 |
| C-H | CN(C)c1[c]nc(-c2ccccc2)cc1 + hydrogen atom, [H] | 435.0 |
| C-H | CN(C)c1[c]cc(-c2ccccc2)nc1 + hydrogen atom, [H] | 463.4 |
| C-H | CN(C)c1c[c]c(-c2ccccc2)nc1 + hydrogen atom, [H] | 464.2 |
| C-H | CN(C)c1ccc(-c2[c]cccc2)nc1 + hydrogen atom, [H] | 465.0 |
| C-H | CN(C)c1ccc(-c2c[c]ccc2)nc1 + hydrogen atom, [H] | 470.0 |
| C-H | CN(C)c1ccc(-c2cc[c]cc2)nc1 + hydrogen atom, [H] | 471.9 |
| C-C | CN(C)c1cc[c]nc1 + phenyl radical, [c]1ccccc1 | 482.0 |